**Conformers, computed (isolated molecules, atoms numbered as in the SMILES, hydrogens last, ±0.4 kJ/mol)**

CC(=O)OC(=O)CCC=O:

{"conformer": "1", "shape": "C1-C2-O4-C5 -42°; C2-O4-C5-O6 -17°; O4-C5-C7-C8 -152°; C5-C7-C8-C9 62°; C7-C8-C9-O10 -2°", "delta_e_kj_per_mol": 0.0}
{"conformer": "2", "shape": "C1-C2-O4-C5 -35°; C2-O4-C5-O6 -20°; O4-C5-C7-C8 -34°; C5-C7-C8-C9 -56°; C7-C8-C9-O10 6°", "delta_e_kj_per_mol": 2.8}
{"conformer": "3", "shape": "C1-C2-O4-C5 -169°; C2-O4-C5-O6 -148°; O4-C5-C7-C8 151°; C5-C7-C8-C9 -67°; C7-C8-C9-O10 -2°", "delta_e_kj_per_mol": 3.2}
{"conformer": "4", "shape": "C1-C2-O4-C5 -174°; C2-O4-C5-O6 -127°; O4-C5-C7-C8 -130°; C5-C7-C8-C9 -173°; C7-C8-C9-O10 1°", "delta_e_kj_per_mol": 6.5}

CC(C)(C)C(=O)CCC(=O)C(F)(F)F:

{"conformer": "1", "shape": "C1-C2-C5-O6 -102°; C2-C5-C7-C8 -163°; C5-C7-C8-C9 66°; C7-C8-C9-O10 12°; C8-C9-C11-F12 -55°", "delta_e_kj_per_mol": 0.0}
{"conformer": "2", "shape": "C1-C2-C5-O6 -112°; C2-C5-C7-C8 179°; C5-C7-C8-C9 -66°; C7-C8-C9-O10 -22°; C8-C9-C11-F12 -66°", "delta_e_kj_per_mol": 2.3}
{"conformer": "3", "shape": "C1-C2-C5-O6 137°; C2-C5-C7-C8 -170°; C5-C7-C8-C9 -180°; C7-C8-C9-O10 -1°; C8-C9-C11-F12 -60°", "delta_e_kj_per_mol": 6.1}

CC(C)(C)C(=O)CCC(=O)C=O:

{"conformer": "1", "shape": "C1-C2-C5-O6 -102°; C2-C5-C7-C8 -168°; C5-C7-C8-C9 -60°; C7-C8-C9-O10 -49°; C8-C9-C11-O12 12°", "delta_e_kj_per_mol": 0.0}
{"conformer": "2", "shape": "C1-C2-C5-O6 -102°; C2-C5-C7-C8 -166°; C5-C7-C8-C9 63°; C7-C8-C9-O10 17°; C8-C9-C11-O12 -5°", "delta_e_kj_per_mol": 0.2}
{"conformer": "3", "shape": "C1-C2-C5-O6 147°; C2-C5-C7-C8 -179°; C5-C7-C8-C9 44°; C7-C8-C9-O10 -151°; C8-C9-C11-O12 21°", "delta_e_kj_per_mol": 6.1}
{"conformer": "4", "shape": "C1-C2-C5-O6 137°; C2-C5-C7-C8 -169°; C5-C7-C8-C9 -180°; C7-C8-C9-O10 0°; C8-C9-C11-O12 0°", "delta_e_kj_per_mol": 7.8}

CC(C)(C)C(=O)CCC(=O)[SiH3]:

{"conformer": "1", "shape": "C1-C2-C5-O6 25°; C2-C5-C7-C8 -174°; C5-C7-C8-C9 59°; C7-C8-C9-O10 54°", "delta_e_kj_per_mol": 0.0}
{"conformer": "2", "shape": "C1-C2-C5-O6 143°; C2-C5-C7-C8 -169°; C5-C7-C8-C9 63°; C7-C8-C9-O10 29°", "delta_e_kj_per_mol": 0.4}
{"conformer": "3", "shape": "C1-C2-C5-O6 -139°; C2-C5-C7-C8 165°; C5-C7-C8-C9 173°; C7-C8-C9-O10 -2°", "delta_e_kj_per_mol": 5.9}
{"conformer": "4", "shape": "C1-C2-C5-O6 16°; C2-C5-C7-C8 -169°; C5-C7-C8-C9 -179°; C7-C8-C9-O10 -2°", "delta_e_kj_per_mol": 5.9}

CC(C)(C)C(=O)CCC(=O)c1ccc(Cl)cc1:

{"conformer": "1", "shape": "C1-C2-C5-O6 -107°; C2-C5-C7-C8 -160°; C5-C7-C8-C9 67°; C7-C8-C9-O10 8°; C8-C9-C11-C12 -2°", "delta_e_kj_per_mol": 0.0}
{"conformer": "2", "shape": "C1-C2-C5-O6 -143°; C2-C5-C7-C8 165°; C5-C7-C8-C9 -65°; C7-C8-C9-O10 -36°; C8-C9-C11-C12 152°", "delta_e_kj_per_mol": 3.9}
{"conformer": "3", "shape": "C1-C2-C5-O6 -103°; C2-C5-C7-C8 -171°; C5-C7-C8-C9 180°; C7-C8-C9-O10 -1°; C8-C9-C11-C12 -1°", "delta_e_kj_per_mol": 5.4}

CC(C)(C)C(=O)CCC(=O)c1ccc(N)cc1:

{"conformer": "1", "shape": "C1-C2-C5-O6 11°; C2-C5-C7-C8 -157°; C5-C7-C8-C9 68°; C7-C8-C9-O10 5°; C8-C9-C11-C12 0°", "delta_e_kj_per_mol": 0.0}
{"conformer": "2", "shape": "C1-C2-C5-O6 -139°; C2-C5-C7-C8 169°; C5-C7-C8-C9 -179°; C7-C8-C9-O10 2°; C8-C9-C11-C12 -179°", "delta_e_kj_per_mol": 5.4}